Calculated geometry and vibrations (isolated molecules, Å, at the energy minimum)

CC(=O)N[C@H]1C(=O)N[C@@H]1c1ccncc1, C10H11N3O2:

Vibrational wavenumbers, cm⁻¹: 28, 38, 51, 71, 77, 91, 130, 213, 227, 266, 315, 351, 384, 405, 436, 474, 510, 570, 612, 630, 656, 676, 721, 754, 762, 826, 876, 892, 926, 981, 991, 996, 1005, 1010, 1023, 1034, 1062, 1092, 1110, 1162, 1183, 1214, 1226, 1244, 1265, 1274, 1286, 1341, 1358, 1388, 1398, 1409, 1446, 1481, 1492, 1532, 1542, 1611, 1649, 1741, 1858, 3061, 3082, 3088, 3146, 3152, 3172, 3178, 3200, 3211, 3617, 3633
Zero-point energy: 128.5 kcal/mol
Entropy at 298.15 K (vibrations below 60 cm^-1 counted as 60): 498.4 J/(mol K)
Rotational constants (GHz): 0.898, 0.435, 0.308

26
C10H11N3O2
H 0.468 4.493 -1.520
N -0.446 4.101 0.276
H -0.623 -0.200 -3.143
C 0.943 -1.159 -2.011
C -0.454 1.404 -0.505
C 0.825 -0.870 -0.505
C -0.446 -0.046 -0.889
C -0.954 3.143 1.060
C 0.192 -2.039 1.527
H 1.613 -0.242 -0.091
H 0.511 2.139 -2.286
C 0.104 -3.362 2.242
O -0.131 -0.985 2.049
C -0.985 1.798 0.721
N 0.630 -2.079 0.241
H -1.353 -0.546 -0.552
H -1.385 1.066 1.407
C 0.060 3.710 -0.893
H -1.356 3.472 2.009
C 0.083 2.388 -1.326
H 0.493 -4.190 1.655
H 0.656 -3.286 3.175
H 0.966 -2.937 -0.160
N -0.108 -0.336 -2.288
H -0.938 -3.553 2.486
O 1.634 -1.883 -2.676

CC(=O)N[C@H]1NC(=O)[C@H]1C(F)F, C6H8F2N2O2:

Vibrational wavenumbers, cm⁻¹: 12, 42, 62, 82, 104, 132, 148, 219, 308, 319, 388, 424, 484, 523, 544, 544, 613, 633, 681, 727, 820, 872, 946, 971, 998, 1022, 1032, 1061, 1114, 1167, 1183, 1184, 1228, 1273, 1287, 1351, 1379, 1403, 1407, 1415, 1431, 1478, 1498, 1551, 1760, 1866, 3058, 3114, 3122, 3135, 3136, 3165, 3617, 3654
Zero-point energy: 93.9 kcal/mol
Entropy at 298.15 K (vibrations below 60 cm^-1 counted as 60): 461.4 J/(mol K)
Rotational constants (GHz): 1.335, 0.666, 0.515

20
C6H8F2N2O2
H 1.323 1.369 -1.878
O 1.505 -0.781 2.233
O 0.448 -0.906 -3.566
C 0.538 -0.621 -2.404
F -1.828 0.652 -1.304
H 1.033 -2.299 -1.138
C -0.709 -0.422 3.067
C -0.783 1.453 -1.671
F -0.770 2.499 -0.807
H -0.993 1.828 -2.670
H -0.519 -1.203 3.796
H -0.626 0.541 3.569
C 0.348 -0.492 1.996
C 0.512 0.698 -1.604
H -1.062 -0.057 0.559
N -0.080 -0.168 0.736
H 1.822 -0.040 0.041
H -1.717 -0.520 2.670
N 0.735 -1.345 -1.263
C 0.824 -0.186 -0.363

CC(=O)N[C@H]1NC(=O)[C@H]1C=O, C6H8N2O3:

Vibrational wavenumbers, cm⁻¹: 29, 42, 78, 82, 116, 141, 201, 250, 326, 374, 447, 510, 528, 552, 620, 660, 680, 708, 812, 854, 881, 970, 998, 1019, 1024, 1064, 1084, 1143, 1174, 1237, 1248, 1291, 1354, 1380, 1404, 1419, 1431, 1482, 1494, 1540, 1738, 1764, 1865, 2977, 3061, 3098, 3105, 3146, 3153, 3594, 3620
Zero-point energy: 91.2 kcal/mol
Entropy at 298.15 K (vibrations below 60 cm^-1 counted as 60): 441.6 J/(mol K)
Rotational constants (GHz): 1.838, 0.785, 0.598

19
C6H8N2O3
H 2.314 -1.646 1.424
C -1.980 1.447 -0.257
H -2.417 -0.665 -0.063
H 1.210 -2.990 1.791
O 1.217 2.115 0.774
N 0.600 -0.475 -0.033
H -0.456 -0.332 -1.797
H 2.260 -3.083 0.384
C 0.575 -1.825 0.138
H -0.572 2.103 -1.813
O -0.286 -2.509 -0.392
C 1.666 -2.407 0.996
O -2.897 2.174 -0.000
H 0.038 3.576 0.066
C -0.446 0.116 -0.806
C 0.314 2.510 0.072
C -0.538 1.660 -0.818
N -1.779 0.102 -0.197
H 1.176 0.128 0.531

CC(=O)N[C@H]1NC(=O)[C@H]1P(C)C, C7H13N2O2P:

Vibrational wavenumbers, cm⁻¹: 39, 50, 64, 76, 94, 126, 135, 171, 202, 214, 220, 263, 307, 357, 388, 428, 488, 508, 529, 614, 648, 676, 694, 732, 772, 800, 839, 877, 910, 943, 968, 979, 1011, 1016, 1036, 1061, 1150, 1154, 1191, 1229, 1261, 1298, 1320, 1335, 1377, 1400, 1412, 1465, 1476, 1478, 1479, 1487, 1494, 1537, 1741, 1845, 3033, 3034, 3059, 3078, 3104, 3125, 3128, 3129, 3131, 3138, 3159, 3600, 3624
Zero-point energy: 126.8 kcal/mol
Entropy at 298.15 K (vibrations below 60 cm^-1 counted as 60): 501.1 J/(mol K)
Rotational constants (GHz): 1.344, 0.547, 0.447

25
C7H13N2O2P
H 0.401 -2.377 -1.053
H 2.228 -0.119 1.732
C 1.996 -0.376 -0.421
P -0.576 -0.220 -1.728
H -0.526 -1.286 -3.894
C -2.025 1.011 2.985
H 1.116 -1.171 -3.219
C -0.626 1.103 2.436
H 0.328 0.256 -3.932
C 0.916 0.570 -0.971
O 2.757 -1.174 -0.902
H -2.156 1.785 3.736
H -1.342 -2.476 -1.389
H -2.788 1.110 2.216
C 0.803 1.075 0.493
H 1.216 2.069 0.663
N -0.499 0.974 1.089
H 1.300 1.314 -1.668
C 0.168 -0.649 -3.347
C -0.558 -1.873 -0.931
H -2.140 0.046 3.475
H -1.308 0.911 0.491
N 1.739 0.023 0.863
H -0.780 -1.776 0.130
O 0.355 1.250 3.146